# Bond dissociation enthalpy by substituent, calculated (gas phase, 298.15 K, from a machine-learned potential, ±0.5 kcal/mol)

substituent,molecule,product,bond dissociation enthalpy (kcal/mol)
ethynyl,C#CC(N)C(=O)NCC(=O)OC,C#C[C](N)C(=O)NCC(=O)OC + [H],78.8
carbamoyl,COC(=O)CNC(=O)C(N)C(N)=O,COC(=O)CNC(=O)[C](N)C(N)=O + [H],80.1
cyano,COC(=O)CNC(=O)C(N)C#N,COC(=O)CNC(=O)[C](N)C#N + [H],80.2
amino,COC(=O)CNC(=O)C(N)N,COC(=O)CNC(=O)[C](N)N + [H],81.5
methyl,COC(=O)CNC(=O)C(C)N,COC(=O)CNC(=O)[C](C)N + [H],82.1
ethyl,CCC(N)C(=O)NCC(=O)OC,CC[C](N)C(=O)NCC(=O)OC + [H],84.7
benzyl,COC(=O)CNC(=O)C(N)Cc1ccccc1,COC(=O)CNC(=O)[C](N)Cc1ccccc1 + [H],85.2
hydroxymethyl,COC(=O)CNC(=O)C(N)CO,COC(=O)CNC(=O)[C](N)CO + [H],85.6